# Calculated conformers (isolated molecules, atoms numbered as in the SMILES, hydrogens last, ±0.4 kJ/mol)

## FC(F)(F)OCC[C@H]1CCC[C@H]1Cl

conformer,shape,energy above the lowest (kJ/mol)
1,F1-C2-O5-C6 -60°; C2-O5-C6-C7 178°; O5-C6-C7-C8 -58°; C6-C7-C8-C9 -175°,0.00
2,F1-C2-O5-C6 178°; C2-O5-C6-C7 -93°; O5-C6-C7-C8 -50°; C6-C7-C8-C9 -174°,3.92
3,F1-C2-O5-C6 -61°; C2-O5-C6-C7 -180°; O5-C6-C7-C8 -175°; C6-C7-C8-C9 -178°,5.06
4,F1-C2-O5-C6 60°; C2-O5-C6-C7 179°; O5-C6-C7-C8 65°; C6-C7-C8-C9 165°,6.21
5,F1-C2-O5-C6 179°; C2-O5-C6-C7 179°; O5-C6-C7-C8 178°; C6-C7-C8-C9 65°,6.64

## FC(F)(F)OCC[C@H]1CCC[C@@H]1Cl

conformer,shape,energy above the lowest (kJ/mol)
1,F1-C2-O5-C6 -179°; C2-O5-C6-C7 -178°; O5-C6-C7-C8 60°; C6-C7-C8-C9 58°,0.00
2,F1-C2-O5-C6 -60°; C2-O5-C6-C7 178°; O5-C6-C7-C8 179°; C6-C7-C8-C9 63°,2.07
3,F1-C2-O5-C6 64°; C2-O5-C6-C7 102°; O5-C6-C7-C8 55°; C6-C7-C8-C9 58°,4.27
4,F1-C2-O5-C6 63°; C2-O5-C6-C7 -178°; O5-C6-C7-C8 -60°; C6-C7-C8-C9 175°,5.17
5,F1-C2-O5-C6 176°; C2-O5-C6-C7 -102°; O5-C6-C7-C8 -178°; C6-C7-C8-C9 65°,5.90

## FC(F)(F)OCCc1cn[nH]n1

conformer,shape,energy above the lowest (kJ/mol)
1,F1-C2-O5-C6 -61°; C2-O5-C6-C7 176°; O5-C6-C7-C8 -66°; C6-C7-C8-C9 70°,0.00
2,F1-C2-O5-C6 178°; C2-O5-C6-C7 173°; O5-C6-C7-C8 -65°; C6-C7-C8-C9 81°,0.14
3,F1-C2-O5-C6 -62°; C2-O5-C6-C7 178°; O5-C6-C7-C8 178°; C6-C7-C8-C9 -114°,1.33
4,F1-C2-O5-C6 56°; C2-O5-C6-C7 -103°; O5-C6-C7-C8 -176°; C6-C7-C8-C9 -110°,3.54
5,F1-C2-O5-C6 -176°; C2-O5-C6-C7 104°; O5-C6-C7-C8 63°; C6-C7-C8-C9 -71°,3.83